**Geometry and vibrations (calculated, isolated molecules, Å, at the energy minimum)**

**C#CC/C=C\O[C@@H](C=C)[C@H]1CO1, C10H12O2**

24
C#CC/C=C\O[C@@H](C=C)[C@H]1CO1
C -3.908 -2.511 0.243
C -3.250 -1.608 0.695
C -2.431 -0.527 1.249
C -1.098 -1.025 1.729
C 0.067 -0.575 1.270
O 0.140 0.431 0.352
C 1.394 0.555 -0.300
C 1.594 -0.468 -1.380
C 0.684 -1.367 -1.746
C 1.437 1.948 -0.869
C 2.096 3.030 -0.148
O 2.736 2.385 -1.258
H -4.491 -3.301 -0.159
H -2.978 -0.061 2.071
H -2.282 0.240 0.489
H -1.078 -1.802 2.480
H 1.017 -0.965 1.615
H 2.203 0.471 0.437
H 2.553 -0.414 -1.880
H 0.891 -2.062 -2.546
H -0.278 -1.433 -1.258
H 0.645 2.182 -1.572
H 1.797 4.053 -0.330
H 2.542 2.823 0.816

Vibrational wavenumbers, cm⁻¹: 14, 25, 60, 82, 108, 120, 168, 205, 236, 278, 321, 354, 397, 410, 455, 563, 581, 644, 648, 653, 715, 749, 859, 883, 920, 928, 933, 953, 957, 990, 1012, 1027, 1054, 1098, 1124, 1155, 1170, 1175, 1199, 1243, 1279, 1281, 1293, 1316, 1327, 1361, 1432, 1454, 1463, 1479, 1536, 1694, 1726, 2174, 3001, 3044, 3102, 3117, 3147, 3155, 3164, 3170, 3210, 3215, 3250, 3464
Zero-point energy: 510 kJ/mol
Entropy at 298.15 K (vibrations below 60 cm^-1 counted as 60): 475.6 J/(mol K)
Rotational constants (GHz): 1.910, 0.428, 0.389

**CCS(=O)(=O)c1nsc(C=O)c1C, C7H9NO3S2**

22
CCS(=O)(=O)c1nsc(C=O)c1C
C -0.769 2.488 1.908
C 0.411 1.583 2.212
S 0.206 -0.070 1.613
O 1.306 -0.866 2.072
O -1.137 -0.508 1.866
C 0.377 0.077 -0.150
N 0.815 1.201 -0.671
S 0.917 1.043 -2.301
C 0.367 -0.577 -2.316
C 0.246 -1.312 -3.582
O 0.522 -0.815 -4.651
C 0.096 -1.004 -1.034
C -0.398 -2.349 -0.604
H -0.867 2.652 0.838
H -0.613 3.452 2.388
H -1.691 2.054 2.286
H 0.546 1.419 3.282
H 1.349 1.945 1.795
H -0.112 -2.349 -3.509
H -0.449 -3.042 -1.440
H -1.386 -2.259 -0.157
H 0.264 -2.765 0.154

Vibrational wavenumbers, cm⁻¹: 28, 62, 96, 111, 129, 141, 169, 181, 193, 219, 267, 280, 292, 331, 353, 421, 471, 522, 535, 549, 607, 676, 702, 742, 768, 829, 844, 995, 996, 1058, 1063, 1065, 1078, 1091, 1172, 1243, 1274, 1318, 1368, 1386, 1393, 1420, 1424, 1434, 1447, 1486, 1497, 1503, 1515, 1581, 1735, 2986, 3058, 3060, 3067, 3128, 3132, 3139, 3153, 3155
Zero-point energy: 418 kJ/mol
Entropy at 298.15 K (vibrations below 60 cm^-1 counted as 60): 491.2 J/(mol K)
Rotational constants (GHz): 1.262, 0.420, 0.351